# Geometry and vibrations (calculated, gas phase, Å, at the energy minimum)

## CC(C)(C)/C(=N/O)n1cnnc1, C7H12N4O

Frequencies (harmonic, cm-1): 27, 42, 77, 144, 204, 230, 248, 284, 297, 302, 330, 338, 361, 404, 436, 459, 576, 615, 676, 681, 714, 826, 833, 851, 952, 952, 961, 970, 997, 1000, 1024, 1048, 1058, 1113, 1221, 1231, 1246, 1264, 1306, 1314, 1400, 1401, 1407, 1410, 1437, 1486, 1492, 1493, 1495, 1509, 1513, 1530, 1543, 1690, 3034, 3036, 3045, 3113, 3115, 3118, 3123, 3124, 3134, 3275, 3280, 3834
Zero-point energy: 518.3 kJ/mol
Entropy at 298.15 K (vibrations below 60 cm^-1 counted as 60): 449.1 J/(mol K)
Rotational constants (GHz): 1.472, 0.763, 0.631

24
CC(C)(C)/C(=N/O)n1cnnc1
C 0.5736 0.1990 -2.4781
N 1.5986 1.0767 0.4191
C -1.6139 -0.1167 1.0740
H 0.5095 0.3530 2.7613
C 0.5294 -0.6101 2.2545
H 1.4213 -0.4618 -2.5129
N 0.0544 0.6792 -1.3079
N -0.0932 0.6495 -3.5027
O 2.1235 1.9374 -0.5383
N -1.0832 1.4814 -3.0116
C -0.0977 -1.9023 0.2074
C -0.1507 -0.5324 0.8922
H 0.9331 -2.2334 0.0785
H 2.8738 2.3207 -0.0772
H -0.6161 -2.6352 0.8251
H -0.5822 -1.8798 -0.7683
C 0.5543 0.4688 0.0072
C -0.9720 1.4876 -1.7132
H -2.1076 -0.8326 1.7305
H -2.1516 -0.1086 0.1269
H -1.6891 0.8701 1.5318
H 1.5684 -0.9190 2.1613
H 0.0024 -1.3386 2.8703
H -1.5850 2.0472 -1.0298

## CC(C)(C)/C(=N\O)n1cnnc1, C7H12N4O

Frequencies (harmonic, cm-1): 12, 44, 88, 155, 214, 230, 242, 262, 289, 313, 343, 367, 393, 401, 435, 457, 486, 656, 675, 684, 693, 825, 847, 851, 936, 952, 955, 958, 971, 1007, 1045, 1058, 1060, 1108, 1225, 1227, 1244, 1261, 1290, 1325, 1376, 1402, 1407, 1433, 1442, 1486, 1491, 1494, 1499, 1508, 1516, 1531, 1546, 1685, 3038, 3039, 3043, 3107, 3109, 3122, 3124, 3157, 3160, 3270, 3276, 3832
Zero-point energy: 518.4 kJ/mol
Entropy at 298.15 K (vibrations below 60 cm^-1 counted as 60): 447.5 J/(mol K)
Rotational constants (GHz): 1.614, 0.697, 0.605

24
CC(C)(C)/C(=N\O)n1cnnc1
N -2.6474 1.8876 -1.7932
C 0.7471 -0.1086 0.4520
H 1.3994 1.6167 1.5360
H -0.9420 1.0257 -2.7240
H 0.4053 2.0269 0.1375
H -0.0597 -1.0190 2.2529
H 1.0576 -2.0661 1.3695
H 2.8698 0.1848 0.2761
O 0.4337 -2.5796 -0.8208
N -0.5882 -1.6634 -1.0448
H -0.3457 1.3938 1.6037
H 1.9871 0.5619 -1.2033
H 1.6730 -0.6949 2.2999
H 0.1314 -3.3395 -1.3242
C 2.0466 -0.1324 -0.3644
C -2.4840 0.7740 0.0534
N -3.2156 1.6683 -0.5514
N -1.4461 0.3776 -0.7393
H 2.2651 -1.1247 -0.7464
C -0.4058 -0.5490 -0.4433
C -1.6048 1.1098 -1.8812
H -2.6615 0.3726 1.0353
C 0.8579 -1.0409 1.6640
C 0.5267 1.3184 0.9561